Computed geometry and vibrations of CC(C)(C)[C@@H]1CCC[C@H]1c1ccccc1, C15H22 (gas phase, Å, at the energy minimum)

37
CC(C)(C)[C@@H]1CCC[C@H]1c1ccccc1
H 1.07 2.01 1.93
H 1.51 0.60 -2.08
H -3.04 1.05 0.67
C -1.77 -0.63 0.18
H 2.28 2.83 -2.78
H 0.81 -2.76 1.43
C -2.81 -1.16 -0.82
H 1.84 4.24 1.23
H -0.80 -3.04 -0.37
H -1.84 -2.42 1.43
H -3.82 -0.96 -0.46
C 0.03 -2.36 -0.55
C -0.36 -0.87 -0.40
C 1.93 -1.26 0.37
C 1.23 1.14 -0.02
C 1.33 2.19 0.90
H -1.30 -0.97 2.28
C 1.58 1.40 -1.35
C 2.01 2.66 -1.75
C 1.77 3.45 0.50
H 0.47 -0.15 1.46
H 2.65 -1.12 1.17
H 2.46 -1.17 -0.58
H -1.35 1.29 1.12
H 1.81 -3.44 0.15
H -2.71 -2.23 -0.98
C 0.79 -0.23 0.42
C -1.98 -1.34 1.52
H -1.83 1.41 -0.57
C 1.19 -2.59 0.42
H -3.00 -1.16 1.87
H -0.37 -0.41 -1.39
H 2.44 4.67 -1.13
C -2.01 0.87 0.36
C 2.11 3.69 -0.82
H -2.70 -0.66 -1.79
H 0.38 -2.55 -1.57

Harmonic vibrations (cm^-1): 35, 56, 72, 120, 139, 194, 222, 246, 263, 269, 280, 297, 307, 348, 374, 389, 412, 463, 476, 532, 542, 602, 627, 654, 712, 727, 772, 836, 857, 862, 878, 923, 933, 938, 946, 950, 956, 958, 986, 992, 1002, 1018, 1032, 1038, 1050, 1054, 1095, 1104, 1114, 1149, 1171, 1190, 1200, 1223, 1238, 1255, 1266, 1280, 1297, 1304, 1328, 1333, 1341, 1348, 1352, 1366, 1400, 1402, 1404, 1430, 1484, 1486, 1489, 1490, 1495, 1497, 1510, 1514, 1519, 1523, 1532, 1630, 1652, 3024, 3025, 3026, 3031, 3032, 3038, 3041, 3052, 3096, 3096, 3098, 3098, 3102, 3105, 3107, 3113, 3114, 3164, 3166, 3184, 3192, 3206
Zero-point energy: 878 kJ/mol
Entropy at 298.15 K (vibrations below 60 cm^-1 counted as 60): 494.7 J/(mol K)
Rotational constants (GHz): 0.974, 0.417, 0.358